Conformers, computed (isolated molecules, atoms numbered as in the SMILES, hydrogens last, machine-learned potential, ±0.4 kJ/mol)

**C(=C\c1ncn[nH]1)/N=N/[C@@H]1CCCCCOC1**

conformer: shape, relative energy (kJ/mol)
1: C1-C2-C3-N4 -2°; C2-C1-N8-N9 179°; N8-N9-C10-C11 -141°, 0.00
2: C1-C2-C3-N4 -2°; C2-C1-N8-N9 179°; N8-N9-C10-C11 -139°, 5.59
3: C1-C2-C3-N4 0°; C2-C1-N8-N9 -180°; N8-N9-C10-C11 -117°, 5.69
4: C1-C2-C3-N4 2°; C2-C1-N8-N9 -179°; N8-N9-C10-C11 24°, 6.68
5: C1-C2-C3-N4 178°; C2-C1-N8-N9 180°; N8-N9-C10-C11 -122°, 7.61

**C(=C\c1ncnc2c1CCC2)/c1ncn[nH]1**

1: C1-C2-C3-N4 0°; C2-C1-C12-N13 0°, 0.00
2: C1-C2-C3-N4 0°; C2-C1-C12-N13 178°, 8.32
3: C1-C2-C3-N4 -165°; C2-C1-C12-N13 -175°, 8.95
4: C1-C2-C3-N4 -164°; C2-C1-C12-N13 3°, 10.90

**C(=C/c1ncsn1)/c1ccccc1**

1: C1-C2-C3-N4 17°; C2-C1-C8-C9 42°, 0.00
2: C1-C2-C3-N4 -173°; C2-C1-C8-C9 -143°, 1.23